Bonds broken and formed (computed, gas phase, 298.15 K, bond dissociation enthalpies in kJ/mol, ±2 kJ/mol):

C#Cc1cnc(C2CC2)nc1 + ClCl → Cl + C#Cc1cnc(C2(Cl)CC2)nc1: ΔH -96.1 kJ/mol
  broken: H-C in C#Cc1cnc(C2CC2)nc1 428.0, Cl-Cl in ClCl 242.0
  formed: H-Cl in Cl 431.1, C-Cl in C#Cc1cnc(C2(Cl)CC2)nc1 335.0